Computed effects of one substituent (gas phase, 298.15 K, machine-learned potential, ±0.5 kcal/mol)

**Addition of methanol to the carbonyl group with CO**

| substituent | molecule | product | reaction enthalpy (kcal/mol) |
| --- | --- | --- | --- |
| isopropyl | CC(C)CC(N)CC=O | COC(O)CC(N)CC(C)C | -14.7 |
| H | CC(N)CC=O | COC(O)CC(C)N | -14.0 |
| chloro | NC(CCl)CC=O | COC(O)CC(N)CCl | -12.7 |
| cyclopropyl | NC(CC=O)CC1CC1 | COC(O)CC(N)CC1CC1 | -12.6 |
| benzyl | NC(CC=O)CCc1ccccc1 | COC(O)CC(N)CCc1ccccc1 | -12.3 |
| aminomethyl | NCCC(N)CC=O | COC(O)CC(N)CCN | -12.2 |
| amino | NCC(N)CC=O | COC(O)CC(N)CN | -9.8 |

**Bond dissociation enthalpy**

| substituent | molecule | product | bond dissociation enthalpy (kcal/mol) |
| --- | --- | --- | --- |
| diazomethyl | COC(=O)CCCCC=[N+]=[N-] | [CH2]CCC(=O)OC + [CH2]C=[N+]=[N-] | 71.3 |
| vinyl | C=CCCCCC(=O)OC | [CH2]C=C + [CH2]CCC(=O)OC | 74.9 |
| phenyl | COC(=O)CCCCc1ccccc1 | [CH2]CCC(=O)OC + [CH2]c1ccccc1 | 77.5 |
| ethynyl | C#CCCCCC(=O)OC | C#C[CH2] + [CH2]CCC(=O)OC | 79.3 |
| dimethylamino | COC(=O)CCCCN(C)C | [CH2]CCC(=O)OC + [CH2]N(C)C | 81.9 |
| amino | COC(=O)CCCCN | [CH2]CCC(=O)OC + [CH2]N | 82.3 |
| methylthio | COC(=O)CCCCSC | [CH2]CCC(=O)OC + [CH2]SC | 82.7 |
| formyl | COC(=O)CCCCC=O | [CH2]CCC(=O)OC + [CH2]C=O | 83.5 |
| mercapto | COC(=O)CCCCS | [CH2]CCC(=O)OC + [CH2]S | 83.5 |
| cyano | COC(=O)CCCCC#N | [CH2]CCC(=O)OC + [CH2]C#N | 84.3 |
| acetamido | COC(=O)CCCCNC(C)=O | [CH2]CCC(=O)OC + [CH2]NC(C)=O | 84.6 |
| nitroamino | COC(=O)CCCCN[N+](=O)[O-] | [CH2]CCC(=O)OC + [CH2]N[N+](=O)[O-] | 85.4 |
| acetyl | COC(=O)CCCCC(C)=O | [CH2]CCC(=O)OC + [CH2]C(C)=O | 85.7 |
| azidocarbonyl | COC(=O)CCCCC(=O)N=[N+]=[N-] | [CH2]CCC(=O)OC + [CH2]C(=O)N=[N+]=[N-] | 86.1 |
| carboxy | COC(=O)CCCCC(=O)O | [CH2]CCC(=O)OC + [CH2]C(=O)O | 86.5 |
| cyclopropyl | COC(=O)CCCCC1CC1 | [CH2]CCC(=O)OC + [CH2]C1CC1 | 86.5 |
| methoxy | COCCCCC(=O)OC | [CH2]OC + [CH2]CCC(=O)OC | 86.6 |
| hydroxy | COC(=O)CCCCO | [CH2]CCC(=O)OC + [CH2]O | 86.8 |
| methoxycarbonyl | COC(=O)CCCCC(=O)OC | [CH2]C(=O)OC + [CH2]CCC(=O)OC | 86.8 |
| nitrosooxy | COC(=O)CCCCON=O | [CH2]CCC(=O)OC + [CH2]ON=O | 88.3 |
| carbamoyl | COC(=O)CCCCC(N)=O | [CH2]CCC(=O)OC + [CH2]C(N)=O | 88.7 |
| methyl | CCCCCC(=O)OC | [CH2]C + [CH2]CCC(=O)OC | 88.8 |
| ethyl | CCCCCCC(=O)OC | [CH2]CC + [CH2]CCC(=O)OC | 89.1 |
| isopropyl | COC(=O)CCCCC(C)C | [CH2]CCC(=O)OC + [CH2]C(C)C | 89.2 |
| tert-butyl | COC(=O)CCCCC(C)(C)C | [CH2]CCC(=O)OC + [CH2]C(C)(C)C | 89.3 |
| chloro | COC(=O)CCCCCl | [CH2]CCC(=O)OC + [CH2]Cl | 89.4 |
| aminomethyl | COC(=O)CCCCCN | [CH2]CCC(=O)OC + [CH2]CN | 89.6 |
| H | CCCCC(=O)OC | [CH3] + [CH2]CCC(=O)OC | 89.9 |
| phosphono | COC(=O)CCCCP(=O)(O)O | [CH2]CCC(=O)OC + [CH2]P(=O)(O)O | 90.3 |
| acetoxy | COC(=O)CCCCOC(C)=O | [CH2]CCC(=O)OC + [CH2]OC(C)=O | 90.4 |
| bromo | COC(=O)CCCCBr | [CH2]CCC(=O)OC + [CH2]Br | 90.6 |
| benzyl | COC(=O)CCCCCc1ccccc1 | [CH2]CCC(=O)OC + [CH2]Cc1ccccc1 | 90.7 |
| hydroxymethyl | COC(=O)CCCCCO | [CH2]CCC(=O)OC + [CH2]CO | 91.6 |
| nitro | COC(=O)CCCC[N+](=O)[O-] | [CH2]CCC(=O)OC + [CH2][N+](=O)[O-] | 91.8 |
| fluoro | COC(=O)CCCCF | [CH2]CCC(=O)OC + [CH2]F | 92.7 |
| trifluoromethyl | COC(=O)CCCCC(F)(F)F | [CH2]CCC(=O)OC + [CH2]C(F)(F)F | 93.5 |
| methylsulfonyl | COC(=O)CCCCS(C)(=O)=O | [CH2]CCC(=O)OC + [CH2]S(C)(=O)=O | 93.6 |

| substituent | molecule | product | bond dissociation enthalpy (kcal/mol) |
| --- | --- | --- | --- |
| vinyl | C=CCC(=O)Nc1cccc(Cl)c1 | [CH2]C=C + O=[C]Nc1cccc(Cl)c1 | 73.8 |
| phenyl | O=C(Cc1ccccc1)Nc1cccc(Cl)c1 | O=[C]Nc1cccc(Cl)c1 + [CH2]c1ccccc1 | 77.0 |
| ethynyl | C#CCC(=O)Nc1cccc(Cl)c1 | C#C[CH2] + O=[C]Nc1cccc(Cl)c1 | 77.4 |
| cyano | N#CCC(=O)Nc1cccc(Cl)c1 | [CH2]C#N + O=[C]Nc1cccc(Cl)c1 | 79.7 |
| formyl | O=CCC(=O)Nc1cccc(Cl)c1 | [CH2]C=O + O=[C]Nc1cccc(Cl)c1 | 81.3 |
| methylthio | CSCC(=O)Nc1cccc(Cl)c1 | [CH2]SC + O=[C]Nc1cccc(Cl)c1 | 81.9 |
| mercapto | O=C(CS)Nc1cccc(Cl)c1 | O=[C]Nc1cccc(Cl)c1 + [CH2]S | 82.1 |
| dimethylamino | CN(C)CC(=O)Nc1cccc(Cl)c1 | [CH2]N(C)C + O=[C]Nc1cccc(Cl)c1 | 82.6 |
| amino | NCC(=O)Nc1cccc(Cl)c1 | [CH2]N + O=[C]Nc1cccc(Cl)c1 | 83.5 |
| acetyl | CC(=O)CC(=O)Nc1cccc(Cl)c1 | [CH2]C(C)=O + O=[C]Nc1cccc(Cl)c1 | 83.5 |
| acetamido | CC(=O)NCC(=O)Nc1cccc(Cl)c1 | [CH2]NC(C)=O + O=[C]Nc1cccc(Cl)c1 | 84.3 |
| carboxy | O=C(O)CC(=O)Nc1cccc(Cl)c1 | [CH2]C(=O)O + O=[C]Nc1cccc(Cl)c1 | 84.5 |
| nitro | O=C(C[N+](=O)[O-])Nc1cccc(Cl)c1 | O=[C]Nc1cccc(Cl)c1 + [CH2][N+](=O)[O-] | 85.0 |
| methoxycarbonyl | COC(=O)CC(=O)Nc1cccc(Cl)c1 | [CH2]C(=O)OC + O=[C]Nc1cccc(Cl)c1 | 85.2 |
| chloro | O=C(CCl)Nc1cccc(Cl)c1 | O=[C]Nc1cccc(Cl)c1 + [CH2]Cl | 85.4 |
| hydroxy | O=C(CO)Nc1cccc(Cl)c1 | O=[C]Nc1cccc(Cl)c1 + [CH2]O | 85.8 |
| cyclopropyl | O=C(CC1CC1)Nc1cccc(Cl)c1 | O=[C]Nc1cccc(Cl)c1 + [CH2]C1CC1 | 85.8 |
| methoxy | COCC(=O)Nc1cccc(Cl)c1 | [CH2]OC + O=[C]Nc1cccc(Cl)c1 | 85.9 |
| bromo | O=C(CBr)Nc1cccc(Cl)c1 | O=[C]Nc1cccc(Cl)c1 + [CH2]Br | 86.4 |
| acetoxy | CC(=O)OCC(=O)Nc1cccc(Cl)c1 | [CH2]OC(C)=O + O=[C]Nc1cccc(Cl)c1 | 86.5 |
| carbamoyl | NC(=O)CC(=O)Nc1cccc(Cl)c1 | [CH2]C(N)=O + O=[C]Nc1cccc(Cl)c1 | 87.2 |
| methyl | CCC(=O)Nc1cccc(Cl)c1 | [CH2]C + O=[C]Nc1cccc(Cl)c1 | 87.4 |
| trifluoromethyl | O=C(CC(F)(F)F)Nc1cccc(Cl)c1 | O=[C]Nc1cccc(Cl)c1 + [CH2]C(F)(F)F | 87.5 |
| ethyl | CCCC(=O)Nc1cccc(Cl)c1 | [CH2]CC + O=[C]Nc1cccc(Cl)c1 | 88.0 |
| tert-butyl | CC(C)(C)CC(=O)Nc1cccc(Cl)c1 | [CH2]C(C)(C)C + O=[C]Nc1cccc(Cl)c1 | 88.1 |
| H | CC(=O)Nc1cccc(Cl)c1 | [CH3] + O=[C]Nc1cccc(Cl)c1 | 88.2 |
| isopropyl | CC(C)CC(=O)Nc1cccc(Cl)c1 | [CH2]C(C)C + O=[C]Nc1cccc(Cl)c1 | 88.4 |
| fluoro | O=C(CF)Nc1cccc(Cl)c1 | O=[C]Nc1cccc(Cl)c1 + [CH2]F | 89.1 |
| benzyl | O=C(CCc1ccccc1)Nc1cccc(Cl)c1 | O=[C]Nc1cccc(Cl)c1 + [CH2]Cc1ccccc1 | 90.4 |
| hydroxymethyl | O=C(CCO)Nc1cccc(Cl)c1 | O=[C]Nc1cccc(Cl)c1 + [CH2]CO | 90.4 |
| methylsulfonyl | CS(=O)(=O)CC(=O)Nc1cccc(Cl)c1 | [CH2]S(C)(=O)=O + O=[C]Nc1cccc(Cl)c1 | 91.4 |
| aminomethyl | NCCC(=O)Nc1cccc(Cl)c1 | [CH2]CN + O=[C]Nc1cccc(Cl)c1 | 91.7 |